**Computed bonds broken and formed (gas phase, 298.15 K, bond dissociation enthalpies in kcal/mol, machine-learned potential, ±0.6 kcal/mol)**

NCCC(=O)NCCc1ccccc1 + hydrogen chloride (Cl) → ClCCc1ccccc1 + NCCC(N)=O: ΔH 4.1 kcal/mol
  broken: C-N in NCCC(=O)NCCc1ccccc1 99.6, Cl-H in hydrogen chloride (Cl) 103.0
  formed: C-Cl in ClCCc1ccccc1 85.5, N-H in NCCC(N)=O 113.0

C1CC(CSCC2CC2)C1 + hydrogen fluoride (F) → fluorocyclobutane (FC1CCC1) + CSCC1CC1: ΔH 9.5 kcal/mol
  broken: C-C in C1CC(CSCC2CC2)C1 83.6, F-H in hydrogen fluoride (F) 136.3
  formed: C-F in fluorocyclobutane (FC1CCC1) 116.7, C-H in CSCC1CC1 93.7